Tautomers, calculated (isolated molecules, 298.15 K, from a machine-learned potential, ±0.4 kcal/mol)

tautomer A	tautomer B	ΔH (A to B) (kcal/mol)	ΔG (A to B) (kcal/mol)	B at equilibrium (%)
C=C(O)C(C)CCCN	CC(=O)C(C)CCCN	-12.1	-11.9	>99
CC(O)=C(C)CCCN	CC(=O)C(C)CCCN	-5.8	-6.2	>99